Bond lengths and angles of C=C(C)C(=O)CC(=O)COC (computed, isolated molecules, atoms numbered as in the SMILES, hydrogens last)

bond,length (Å)
C1=C2,1.338
C2-C3,1.497
C2-C4,1.489
C4=O5,1.216
C4-C6,1.518
C6-C7,1.510
C7=O8,1.208
C7-C9,1.513
C9-O10,1.407
O10-C11,1.411
C1-H12,1.080
C1-H13,1.081
C3-H14,1.087
C3-H15,1.089
C3-H16,1.089
C6-H17,1.089
C6-H18,1.090
C9-H19,1.094
C9-H20,1.096
C11-H21,1.086
C11-H22,1.093
C11-H23,1.093

angle,value (degrees)
C1-C2-C3,123.3
C1-C2-C4,121.1
C3-C2-C4,115.5
C2-C4-O5,119.9
C2-C4-C6,119.4
O5-C4-C6,120.6
C4-C6-C7,110.8
C6-C7-O8,122.3
C6-C7-C9,117.3
O8-C7-C9,120.4
C7-C9-O10,109.9
C9-O10-C11,111.5